# Calculated geometry (gas phase, Å, at the energy minimum)

13
C3H6N2O2
O -1.84 0.52 2.39
O -1.99 1.97 0.78
N -1.46 1.03 1.35
H 1.62 -2.08 -1.01
H 2.15 -0.64 -1.87
C 1.50 -1.00 -1.08
H 0.12 -0.33 1.36
H 0.47 1.27 0.63
N 0.13 -0.71 -1.46
H -1.64 0.15 -0.99
H 1.82 -0.55 -0.13
C -0.25 0.45 0.70
C -0.63 -0.07 -0.67

Structure: C/N=C\C[N+](=O)[O-]